Enthalpies of isomers, calculated (gas phase, 298.15 K)

C10H15N5O5S2 (±0.9 kcal/mol)

| isomer | ΔH relative to the lowest isomer listed (kcal/mol) |
| --- | --- |
| CC(=O)N[C@]12SC[C@@](O)(C(N)=O)C[C@H]1[C@]2(NC#N)S(N)(=O)=O | 0.0 |
| CO[C@]1(C(=O)Nc2nc(S(N)(=O)=O)ncc2O)CCNCS1 | 7.9 |
| CCOCCc1nc(CCO)c(NS(=O)(=O)c2nnno2)s1 | 80.0 |

C13H13F3 (±0.3 kcal/mol)

| isomer | ΔH relative to the lowest isomer listed (kcal/mol) |
| --- | --- |
| Fc1ccc([C@H]2CCC=C[C@@H]2C(F)F)cc1 | 0.0 |
| Fc1ccc([C@H]2CCC=C[C@H]2C(F)F)cc1 | 1.8 |

C9H9NO4 (±0.2 kcal/mol)

| isomer | ΔH relative to the lowest isomer listed (kcal/mol) |
| --- | --- |
| NC(=O)[C@H]1COC(=O)[C@@H]1c1ccco1 | 0.0 |
| NC(=O)[C@H]1COC(=O)[C@H]1c1ccco1 | 1.3 |